**Effects of one substituent, calculated (gas phase, 298.15 K, machine-learned potential, ±0.02 eV)**

**Bond dissociation enthalpy**

substituent: molecule; product; bond dissociation enthalpy (eV)
tert-butyl: CN(C)C(NC(=O)c1ccccc1)C(C)(C)C; CN(C)C(NC(=O)c1[c]cccc1)C(C)(C)C + [H]; 4.792
vinyl: C=CC(NC(=O)c1ccccc1)N(C)C; C=CC(NC(=O)c1[c]cccc1)N(C)C + [H]; 4.795
amino: CN(C)C(N)NC(=O)c1ccccc1; CN(C)C(N)NC(=O)c1[c]cccc1 + [H]; 4.804
chloro: CN(C)C(Cl)NC(=O)c1ccccc1; CN(C)C(Cl)NC(=O)c1[c]cccc1 + [H]; 4.806
nitro: CN(C)C(NC(=O)c1ccccc1)[N+](=O)[O-]; CN(C)C(NC(=O)c1[c]cccc1)[N+](=O)[O-] + [H]; 4.811
mercapto: CN(C)C(S)NC(=O)c1ccccc1; CN(C)C(S)NC(=O)c1[c]cccc1 + [H]; 4.814
methylthio: CSC(NC(=O)c1ccccc1)N(C)C; CSC(NC(=O)c1[c]cccc1)N(C)C + [H]; 4.814
acetyl: CC(=O)C(NC(=O)c1ccccc1)N(C)C; CC(=O)C(NC(=O)c1[c]cccc1)N(C)C + [H]; 4.827
carbamoyl: CN(C)C(NC(=O)c1ccccc1)C(N)=O; CN(C)C(NC(=O)c1[c]cccc1)C(N)=O + [H]; 4.832
acetamido: CC(=O)NC(NC(=O)c1ccccc1)N(C)C; CC(=O)NC(NC(=O)c1[c]cccc1)N(C)C + [H]; 4.846
methoxycarbonyl: COC(=O)C(NC(=O)c1ccccc1)N(C)C; COC(=O)C(NC(=O)c1[c]cccc1)N(C)C + [H]; 4.878
carboxy: CN(C)C(NC(=O)c1ccccc1)C(=O)O; CN(C)C(NC(=O)c1[c]cccc1)C(=O)O + [H]; 4.982

substituent: molecule; product; bond dissociation enthalpy (eV)
isopropenyl: C#CC(=O)CC(=C)C; C#CC(=O)[CH]C(=C)C + [H]; 3.545
vinyl: C#CC(=O)CC=C; C#CC(=O)[CH]C=C + [H]; 3.547
cyclopropyl: C#CC(=O)CC1CC1; C#CC(=O)[CH]C1CC1 + [H]; 3.770
fluoro: C#CC(=O)CF; C#CC(=O)[CH]F + [H]; 3.922
methoxymethyl: C#CC(=O)CCOC; C#CC(=O)[CH]COC + [H]; 3.999
carboxymethyl: C#CC(=O)CCC(=O)O; C#CC(=O)[CH]CC(=O)O + [H]; 4.024
H: acetylacetylene, C#CC(C)=O; C#CC([CH2])=O + [H]; 4.162
nitro: C#CC(=O)C[N+](=O)[O-]; C#CC(=O)[CH][N+](=O)[O-] + [H]; 4.168

**Esterification with methanol with CO**

substituent: molecule; product; reaction enthalpy (eV)
chloro: O=C(O)C(Cl)C(=O)O; COC(=O)C(Cl)C(=O)O + O; -0.277
difluoromethyl: O=C(O)C(C(=O)O)C(F)F; COC(=O)C(C(=O)O)C(F)F + O; -0.259
fluoro: O=C(O)C(F)C(=O)O; COC(=O)C(F)C(=O)O + O; -0.251
4-cyanophenyl: N#Cc1ccc(C(C(=O)O)C(=O)O)cc1; COC(=O)C(C(=O)O)c1ccc(C#N)cc1 + O; -0.251
vinyl: C=CC(C(=O)O)C(=O)O; C=CC(C(=O)O)C(=O)OC + O; -0.248
silyl: O=C(O)C([SiH3])C(=O)O; COC(=O)C([SiH3])C(=O)O + O; -0.246
4-chlorophenyl: O=C(O)C(C(=O)O)c1ccc(Cl)cc1; COC(=O)C(C(=O)O)c1ccc(Cl)cc1 + O; -0.245
4-(trifluoromethyl)phenyl: O=C(O)C(C(=O)O)c1ccc(C(F)(F)F)cc1; COC(=O)C(C(=O)O)c1ccc(C(F)(F)F)cc1 + O; -0.241
cyclopropyl: O=C(O)C(C(=O)O)C1CC1; COC(=O)C(C(=O)O)C1CC1 + O; -0.233
ethyl: CCC(C(=O)O)C(=O)O; CCC(C(=O)O)C(=O)OC + O; -0.227
phenoxy: O=C(O)C(Oc1ccccc1)C(=O)O; COC(=O)C(Oc1ccccc1)C(=O)O + O; -0.226
amino: NC(C(=O)O)C(=O)O; COC(=O)C(N)C(=O)O + O; -0.111